Calculated conformers (isolated molecules, atoms numbered as in the SMILES, hydrogens last, ±0.4 kJ/mol)

OCCSc1c(/C=N/O)ccc2[nH]nc(O)c12

conformer: shape | energy above the lowest (kJ/mol)
1: H18-O1-C2-C3 94°; O1-C2-C3-S4 -68°; C2-C3-S4-C5 -64°; C3-S4-C5-C6 -81°; C5-C6-C7-N8 171° | 0.00
2: H18-O1-C2-C3 65°; O1-C2-C3-S4 -60°; C2-C3-S4-C5 -66°; C3-S4-C5-C6 -77°; C5-C6-C7-N8 169° | 1.70
3: H18-O1-C2-C3 -76°; O1-C2-C3-S4 60°; C2-C3-S4-C5 68°; C3-S4-C5-C6 -107°; C5-C6-C7-N8 33°; hydrogen bond O1-H···N8 1.92 Å | 6.28
4: H18-O1-C2-C3 74°; O1-C2-C3-S4 178°; C2-C3-S4-C5 72°; C3-S4-C5-C6 -99°; C5-C6-C7-N8 174° | 10.82
5: H18-O1-C2-C3 66°; O1-C2-C3-S4 58°; C2-C3-S4-C5 67°; C3-S4-C5-C6 -98°; C5-C6-C7-N8 -175° | 11.25

OCCSc1c(/C=N\O)ccc2[nH]nc(O)c12

1: H18-O1-C2-C3 94°; O1-C2-C3-S4 -67°; C2-C3-S4-C5 -64°; C3-S4-C5-C6 -77°; C5-C6-C7-N8 149° | 0.00
2: H18-O1-C2-C3 63°; O1-C2-C3-S4 -60°; C2-C3-S4-C5 -66°; C3-S4-C5-C6 -74°; C5-C6-C7-N8 143° | 1.18
3: H18-O1-C2-C3 -110°; O1-C2-C3-S4 83°; C2-C3-S4-C5 -65°; C3-S4-C5-C6 98°; C5-C6-C7-N8 -124°; hydrogen bond O1-H···O9 2.00 Å | 5.67
4: H18-O1-C2-C3 -93°; O1-C2-C3-S4 66°; C2-C3-S4-C5 -92°; C3-S4-C5-C6 -76°; C5-C6-C7-N8 147° | 7.06

OCC[Si@](CC[C@H](O)Br)(CB(O)O)n1nncc1NO

1: H21-O1-C2-C3 71°; O1-C2-C3-Si4 56°; C2-C3-Si4-C5 46°; C3-Si4-C5-C6 53°; Si4-C5-C6-C7 -158° | 0.00
2: H21-O1-C2-C3 -61°; O1-C2-C3-Si4 -176°; C2-C3-Si4-C5 -169°; C3-Si4-C5-C6 -33°; Si4-C5-C6-C7 -69°; hydrogen bond O12-H···N15 1.99 Å | 2.21
3: H21-O1-C2-C3 -61°; O1-C2-C3-Si4 -175°; C2-C3-Si4-C5 -55°; C3-Si4-C5-C6 -53°; Si4-C5-C6-C7 178° | 18.29
4: H21-O1-C2-C3 -66°; O1-C2-C3-Si4 179°; C2-C3-Si4-C5 -82°; C3-Si4-C5-C6 166°; Si4-C5-C6-C7 56° | 18.31

OCC[Si@](CC[C@@H](O)Br)(CB(O)O)n1nncc1NO

1: H21-O1-C2-C3 47°; O1-C2-C3-Si4 44°; C2-C3-Si4-C5 165°; C3-Si4-C5-C6 42°; Si4-C5-C6-C7 62°; hydrogen bond O1-H···N15 2.08 Å; hydrogen bond N19-H···O13 2.14 Å | 0.00
2: H21-O1-C2-C3 52°; O1-C2-C3-Si4 -95°; C2-C3-Si4-C5 -63°; C3-Si4-C5-C6 -63°; Si4-C5-C6-C7 -177°; hydrogen bond O1-H···N15 1.95 Å; hydrogen bond N19-H···O13 1.96 Å | 3.28
3: H21-O1-C2-C3 -74°; O1-C2-C3-Si4 -49°; C2-C3-Si4-C5 87°; C3-Si4-C5-C6 49°; Si4-C5-C6-C7 173°; hydrogen bond O20-H···O13 1.97 Å | 9.49
4: H21-O1-C2-C3 -46°; O1-C2-C3-Si4 179°; C2-C3-Si4-C5 73°; C3-Si4-C5-C6 -56°; Si4-C5-C6-C7 -62°; hydrogen bond O20-H···O12 1.89 Å | 15.15

OCCc1[nH]nc2cc(Cc3ncon3)ccc12

1: H19-O1-C2-C3 179°; O1-C2-C3-C4 -65°; C2-C3-C4-N5 46°; C8-C9-C10-C11 116°; C9-C10-C11-N12 -72°; hydrogen bond N5-H···O1 2.18 Å | 0.00
2: H19-O1-C2-C3 -179°; O1-C2-C3-C4 65°; C2-C3-C4-N5 -49°; C8-C9-C10-C11 111°; C9-C10-C11-N12 -71°; hydrogen bond N5-H···O1 2.20 Å | 0.06
3: H19-O1-C2-C3 178°; O1-C2-C3-C4 -66°; C2-C3-C4-N5 49°; C8-C9-C10-C11 -104°; C9-C10-C11-N12 -66°; hydrogen bond N5-H···O1 2.21 Å | 1.19
4: H19-O1-C2-C3 -74°; O1-C2-C3-C4 -63°; C2-C3-C4-N5 38°; C8-C9-C10-C11 -105°; C9-C10-C11-N12 -69°; hydrogen bond N5-H···O1 2.17 Å | 3.21

OCCc1[nH]nnc1/C=N/c1ccccn1

1: H17-O1-C2-C3 -19°; O1-C2-C3-C4 -58°; C2-C3-C4-N5 -95°; N7-C8-C9-N10 165°; C9-N10-C11-C12 159°; hydrogen bond O1-H···N10 1.89 Å | 0.00
2: H17-O1-C2-C3 -179°; O1-C2-C3-C4 64°; C2-C3-C4-N5 -48°; N7-C8-C9-N10 -176°; C9-N10-C11-C12 -157°; hydrogen bond N5-H···O1 2.20 Å | 0.42
3: H17-O1-C2-C3 179°; O1-C2-C3-C4 64°; C2-C3-C4-N5 -45°; N7-C8-C9-N10 177°; C9-N10-C11-C12 159°; hydrogen bond N5-H···O1 2.18 Å | 0.59
4: H17-O1-C2-C3 74°; O1-C2-C3-C4 61°; C2-C3-C4-N5 -32°; N7-C8-C9-N10 -175°; C9-N10-C11-C12 -155°; hydrogen bond N5-H···O1 2.16 Å | 2.42
5: H17-O1-C2-C3 74°; O1-C2-C3-C4 61°; C2-C3-C4-N5 -32°; N7-C8-C9-N10 179°; C9-N10-C11-C12 159°; hydrogen bond N5-H···O1 2.15 Å | 2.51